## Enthalpies of isomers of C9H13NO2, computed (gas phase, 298.15 K, machine-learned potential, ±0.9 kJ/mol)

| isomer | ΔH relative to the lowest isomer listed (kJ/mol) |
| --- | --- |
| C=C[C@H](O/C=C/C(=C)C)C(N)=O | 0 |
| C=C[C@H](O/C=C\C(=C)C)C(N)=O | 7 |